Enthalpies of isomers of C5H10NO5P (calculated, gas phase, 298.15 K, from a machine-learned potential, ±2 kJ/mol):

isomer: ΔH relative to the lowest isomer listed (kJ/mol)
- CP(C)(=O)CC(=O)OC[N+](=O)[O-]: 492
- NC(=O)C/C=C\COP(=O)(O)O: 0
- CC(=O)NCC(=O)CP(=O)(O)O: 14